Computed positions (Å), a relaxed molecule. Atoms in the order of the SMILES, hydrogens last

24
C8H13NO2
C -1.133 0.061 2.342
C -1.040 1.114 1.521
C -0.872 2.522 2.003
C -1.088 0.946 0.046
O -0.970 1.916 -0.682
C -1.292 -0.437 -0.558
C -0.089 -1.363 -0.400
O -0.136 -2.296 0.389
N 1.008 -1.100 -1.154
C 2.156 -1.977 -1.050
C 1.112 -0.070 -2.167
H -1.228 -0.953 1.978
H -1.086 0.201 3.413
H -1.682 3.153 1.641
H -0.854 2.552 3.090
H 0.052 2.952 1.619
H -2.114 -0.944 -0.060
H -1.549 -0.293 -1.604
H 3.047 -1.392 -0.819
H 1.975 -2.700 -0.264
H 2.318 -2.497 -1.995
H 2.016 0.516 -1.994
H 1.183 -0.521 -3.158
H 0.268 0.608 -2.139

Bonds of each atom but hydrogen, with their lengths:
C1: C2 1.338, H12 1.082, H13 1.081
C2: C1 1.338, C3 1.498, C4 1.485
C3: C2 1.498, H14 1.089, H15 1.088, H16 1.089
C4: C2 1.485, O5 1.219, C6 1.523
O5: C4 1.219
C6: C4 1.523, C7 1.526, H17 1.087, H18 1.087
C7: C6 1.526, O8 1.223, N9 1.357
O8: C7 1.223
N9: C7 1.357, C10 1.448, C11 1.448
C10: N9 1.448, H19 1.091, H20 1.083, H21 1.091
C11: N9 1.448, H22 1.091, H23 1.091, H24 1.083

Double bonds: C1=C2, C4=O5, C7=O8

SMILES: C=C(C)C(=O)CC(=O)N(C)C